Electron affinities of radicals, computed (isolated molecules, 298.15 K, ±0.5 kcal/mol)

radical,anion,electron affinity (kcal/mol)
CCC(O)[CH]C#N,CCC(O)[CH-]C#N,45.4
[CH2]C(=O)Nc1cnsc1,[CH2-]C(=O)Nc1cnsc1,47.7
CCC([O])CC#N,CCC([O-])CC#N,61.1
CC(=O)[N]c1cnsc1,CC(=O)[N-]c1cnsc1,68.1